Calculated bond lengths and angles (gas phase, atoms numbered as in the SMILES, hydrogens last)

**CC(C)[C@@H]1CCC[C@@H](C=O)C1**

bond: length (Å)
C1-C2: 1.527
C2-C3: 1.527
C2-C4: 1.536
C4-C5: 1.530
C5-C6: 1.525
C6-C7: 1.522
C7-C8: 1.530
C8-C9: 1.509
C9=O10: 1.207
C8-C11: 1.524
C11-C4: 1.532

angle: value (degrees)
C1-C2-C3: 109.0
C1-C2-C4: 111.9
C3-C2-C4: 111.9
C2-C4-C5: 112.1
C2-C4-C11: 111.3
C5-C4-C11: 109.8
C4-C5-C6: 112.1
C5-C6-C7: 111.1
C6-C7-C8: 110.6
C7-C8-C9: 109.8
C7-C8-C11: 112.4
C9-C8-C11: 112.6
C8-C9-O10: 125.4
C8-C11-C4: 113.5

**CC(C)[C@@H]1CCC[C@H](C=O)C1**

bond: length (Å)
C1-C2: 1.527
C2-C3: 1.527
C2-C4: 1.537
C4-C5: 1.531
C5-C6: 1.525
C6-C7: 1.522
C7-C8: 1.530
C8-C9: 1.504
C9=O10: 1.207
C8-C11: 1.520
C11-C4: 1.530

angle: value (degrees)
C1-C2-C3: 109.0
C1-C2-C4: 112.0
C3-C2-C4: 112.0
C2-C4-C5: 112.1
C2-C4-C11: 111.6
C5-C4-C11: 109.7
C4-C5-C6: 112.5
C5-C6-C7: 111.3
C6-C7-C8: 109.9
C7-C8-C9: 109.7
C7-C8-C11: 111.7
C9-C8-C11: 112.6
C8-C9-O10: 125.0
C8-C11-C4: 112.4

**CC(=O)NCOC(=O)/C=C/[SiH3]**

bond: length (Å)
C1-C2: 1.507
C2=O3: 1.214
C2-N4: 1.372
N4-C5: 1.419
C5-O6: 1.443
O6-C7: 1.341
C7=O8: 1.211
C7-C9: 1.481
C9=C10: 1.339
C10-Si11: 1.860

angle: value (degrees)
C1-C2-O3: 122.8
C1-C2-N4: 114.9
O3-C2-N4: 122.3
C2-N4-C5: 121.1
N4-C5-O6: 112.7
C5-O6-C7: 114.2
O6-C7-O8: 123.4
O6-C7-C9: 113.4
O8-C7-C9: 123.2
C7-C9-C10: 124.1
C9-C10-Si11: 122.5